Computed isomers (isolated molecules, 298.15 K)

**C11H11N5O5S2 (±0.04 eV)**

isomer	ΔH relative to the lowest isomer listed (eV)
NC(=O)N(O)c1cc(CC(=O)c2cnns2)cc(S(N)(=O)=O)c1	0.000
CC/C=C/c1scc(S(=O)(=O)Nc2nnon2)c1/C=C/[N+](=O)[O-]	4.871

**C7H10O2 (±0.018 eV)**

isomer	ΔH relative to the lowest isomer listed (eV)
CC(=O)C/C=C(\C)C=O	0.000
CC#CCCCC(=O)O	0.248
C=CCC(=O)C(=O)CC	0.264
C#C[C@@H](C)COC(C)=O	0.746

**C10H17NO2 (±0.01 eV)**

isomer	ΔH relative to the lowest isomer listed (eV)
CN(C)/C=C/C(=O)OCC1CCC1	0.000
CN(C)/C=C\C(=O)OCC1CCC1	0.244

**C11H22N2O2 (±0.011 eV)**

isomer	ΔH relative to the lowest isomer listed (eV)
CCCO[C@@H]1N[C@H]2CC[C@@]2(C)C[C@@H]1NO	0.000
CCCO[C@@H]1N[C@@H]2CC[C@]2(C)C[C@@H]1NO	0.103
CCCO[C@@H]1N[C@@H]2CC[C@]2(C)C[C@H]1NO	0.151
CCCO[C@@H]1N[C@@H]2CC[C@@]2(C)C[C@H]1NO	0.505